## Bond dissociation enthalpies (computed, isolated molecules, 298.15 K, ±2 kJ/mol)

### C=COC(C=Cc1ccncc1)CC

bond	radicals formed	bond dissociation enthalpy (kJ/mol)
C-C	[CH]=CC(CC)OC=C + [c]1ccncc1	487.2
C-H	[CH]=COC(C=Cc1ccncc1)CC + [H]	472.3
C-H	C=COC(C=Cc1[c]cncc1)CC + [H]	470.4
C-H	C=COC([C]=Cc1ccncc1)CC + [H]	456.1
C-H	C=[C]OC(C=Cc1ccncc1)CC + [H]	455.3
C-H	C=COC(C=Cc1c[c]ncc1)CC + [H]	449.8
C-H	C=COC(C=[C]c1ccncc1)CC + [H]	434.8
C-H	[CH2]CC(C=Cc1ccncc1)OC=C + [H]	425.9
C-O	[CH]=C + CCC([O])C=Cc1ccncc1	424.9
C-H	C=COC([CH]C)C=Cc1ccncc1 + [H]	419.8
C-C	C=CO[CH]CC + [CH]=Cc1ccncc1	414.1
C-C	[CH2]C(C=Cc1ccncc1)OC=C + [CH3]	381.8
C-H	C=CO[C](C=Cc1ccncc1)CC + [H]	331.1
C-C	C=CO[CH]C=Cc1ccncc1 + [CH2]C	288.5
C-O	C=C[O] + CC[CH]C=Cc1ccncc1	197.7

### c1cnc2ocnc2c1

bond	radicals formed	bond dissociation enthalpy (kJ/mol)
C-H	[c]1nc2cccnc2o1 + [H]	493.3
C-H	[c]1cnc2ocnc2c1 + [H]	478.2
C-H	[c]1ccnc2ocnc12 + [H]	478.0
C-H	[c]1ccc2ncoc2n1 + [H]	458.0

### Clc1nc(Br)cs1

bond	radicals formed	bond dissociation enthalpy (kJ/mol)
C-H	Clc1nc(Br)[c]s1 + [H]	501.5
C-Cl	[Cl] + Brc1cs[c]n1	390.6
C-Br	Clc1n[c]cs1 + [Br]	341.8

### CC(=O)CC(=O)CN

bond	radicals formed	bond dissociation enthalpy (kJ/mol)
N-H	CC(=O)CC(=O)C[NH] + [H]	421.6
C-H	[CH2]C(=O)CC(=O)CN + [H]	403.4
C-H	CC(=O)[CH]C(=O)CN + [H]	387.8
C-C	[CH3] + NCC(=O)C[C]=O	358.5
C-N	[CH2]C(=O)CC(C)=O + [NH2]	337.8
C-C	CC(=O)C[C]=O + [CH2]N	327.5
C-C	C[C]=O + [CH2]C(=O)CN	323.6
C-C	[CH2]C(C)=O + NC[C]=O	323.3
C-H	CC(=O)CC(=O)[CH]N + [H]	315.6

### CC(C)c1nc(S(C)(=O)=O)cs1

bond	radicals formed	bond dissociation enthalpy (kJ/mol)
C-H	CC(C)c1nc(S(C)(=O)=O)[c]s1 + [H]	506.0
C-H	[CH2]S(=O)(=O)c1csc(C(C)C)n1 + [H]	438.8
C-C	C[CH]C + CS(=O)(=O)c1cs[c]n1	437.3
C-H	[CH2]C(C)c1nc(S(C)(=O)=O)cs1 + [H]	429.3
C-H	C[C](C)c1nc(S(C)(=O)=O)cs1 + [H]	349.1
C-S	CC(C)c1n[c]cs1 + C[S](=O)=O	347.6
C-C	[CH3] + C[CH]c1nc(S(C)(=O)=O)cs1	318.0
C-S	CC(C)c1nc([S](=O)=O)cs1 + [CH3]	307.3

### CN(C)C=C=O

bond	radicals formed	bond dissociation enthalpy (kJ/mol)
C-H	[CH2]N(C)C=C=O + [H]	388.9
C-H	CN(C)[C]=C=O + [H]	342.4
C-N	C[N]C + [CH]=C=O	320.8
C-N	[CH3] + C[N]C=C=O	261.6